Proton affinities of CC(C)C1CN(O)CCO1 (calculated, isolated molecules, 298.15 K, ±0.5 kcal/mol):

ion formed            atom  proton affinity (kcal/mol)
CC(C)C1C[NH+](O)CCO1  N     215.5
CC(C)C1CN(O)CC[OH+]1  O     197.9